Reaction energies (computed, gas phase, 298.15 K, from a machine-learned potential, ±0.8 kcal/mol)

| reaction | type | ΔH (kcal/mol) | Gibbs energy of reaction (kcal/mol) |
| --- | --- | --- | --- |
| COC(=O)C1CCN(N(C)C)C(=O)C1 + chlorine, ClCl ⇌ COC(=O)C1CCN(N(C)C)C(=O)C1Cl + hydrogen chloride, Cl | chlorination of a saturated carbon | -26.9 | -26.5 |
| COC(=O)C1CCN(N(C)C)C(=O)C1 + water, O ⇌ CN(C)N1CCC(C(=O)O)CC1=O + methanol, CO | hydrolysis of the C(=O)-O bond | 5.2 | 3.8 |
| COC(=O)C1CCN(N(C)C)C(=O)C1 + methane, C ⇌ CC1CCN(N(C)C)C(=O)C1 + methyl formate, COC=O | exchange of groups with methane | 8.1 | 5.6 |
| COC(=O)C1CCN(N(C)C)C(=O)C1 + chlorine, ClCl ⇌ COC(=O)C1CC(=O)N(N(C)C)CC1Cl + hydrogen chloride, Cl | chlorination of a saturated carbon | -29.3 | -28.9 |